# Enthalpies of isomers, calculated (isolated molecules, 298.15 K)

## C10H14OSi (±0.9 kJ/mol)

isomer: ΔH relative to the lowest isomer listed (kJ/mol)
[SiH3]/C=C/OCCc1ccccc1: 0.0
[SiH3]/C=C\OCCc1ccccc1: 7.9

## C7H7ClF2N6O4 (±1.3 kJ/mol)

NN[C@@H](OC(=O)c1nc(Cl)nn1C=O)C(F)(F)/C=N/O: 0.0
NN[C@@H](OC(=O)c1nc(Cl)nn1C=O)C(F)(F)/C=N\O: 7.4

## C2F3N3O2 (±1.9 kJ/mol)

FC(F)(F)Oc1nnno1: 0.0
FC(F)(F)Oc1nnon1: 52.8

## C7H14N2O3S (±2 kJ/mol)

CC(=O)NCN(C)C(=O)C[S@@](C)=O: 0.0
CC(=O)NCC(=O)N(C)C[S@@](C)=O: 20.0

## C9H19BO2 (±0.9 kJ/mol)

CC(C)(C)[C@@H]1CC[C@H](B(O)O)C1: 0.0
CC(C)(C)[C@@H]1CC[C@@H](B(O)O)C1: 0.2

## C11H10N2O (±3 kJ/mol)

c1cc2c3c(ncc2cn1)OCCC3: 0.0
Cc1ccccc1Oc1ccncn1: 16.5
c1ncc2c3c(ccc2n1)COCC3: 19.2
c1ccc(COc2cnccn2)cc1: 55.3
c1cncc(COc2ccncc2)c1: 71.1
NNc1cc2ccccc2c2c1OC2: 220.4
C#CN(C(=O)c1ccncc1)C1CC1: 290.7
C(#C[C@@H]1CO[C@H]2N[C@@H]12)c1ccccn1: 318.5

## C9H12FN5OS (±1.1 kJ/mol)

CN([C@@H]1N[C@@H]1[C@H](O)F)[C@@]1(C#N)CS[C@@H](C#N)N1: 0.0
CN([C@@H]1N[C@@H]1[C@H](O)F)[C@]1(C#N)CS[C@H](C#N)N1: 5.6
CN([C@@H]1N[C@@H]1[C@H](O)F)[C@@]1(C#N)CS[C@H](C#N)N1: 5.7
CN([C@@H]1N[C@H]1[C@@H](O)F)[C@@]1(C#N)CS[C@H](C#N)N1: 7.3

## C11H20N6O3S (±1.3 kJ/mol)

CC(=O)N[C@@H](CC[C@H]1CN[C@@H](S(N)(=O)=O)C1)c1ncn[nH]1: 0.0
CC(=O)N[C@@H](CC[C@H]1CN[C@H](S(N)(=O)=O)C1)c1ncn[nH]1: 4.0
CC(=O)N[C@@H](CC[C@@H]1CN[C@@H](S(N)(=O)=O)C1)c1ncn[nH]1: 6.9
CC(=O)N[C@@H](CC[C@@H]1CN[C@H](S(N)(=O)=O)C1)c1ncn[nH]1: 6.9